## Enthalpies of isomers (calculated, isolated molecules, 298.15 K)

### C11H16NP (±1 kJ/mol)

| isomer | relative enthalpy (kJ/mol) |
| --- | --- |
| CP(C)[C@@H]1N[C@@H]1Cc1ccccc1 | 6 |
| CP(C)[C@@H]1N[C@H]1Cc1ccccc1 | 0 |

### C5H5F2NO2 (±0.8 kJ/mol)

| isomer | relative enthalpy (kJ/mol) |
| --- | --- |
| O=C[C@@H]1C(=O)N[C@@H]1C(F)F | 6 |
| O=C[C@@H]1C(=O)N[C@H]1C(F)F | 0 |

### C10H20N2O4S (±1.1 kJ/mol)

| isomer | relative enthalpy (kJ/mol) |
| --- | --- |
| CN1C[C@@H]2C[C@](O)(S(C)(=O)=O)CN[C@@H]2C[C@H]1O | 8 |
| CN1C[C@@H]2C[C@@](O)(S(C)(=O)=O)CN[C@H]2C[C@H]1O | 0 |
| CN1C[C@@H]2C[C@](O)(S(C)(=O)=O)CN[C@@H]2C[C@@H]1O | 33 |
| CN1C[C@@H]2C[C@@](O)(S(C)(=O)=O)CN[C@@H]2C[C@H]1O | 16 |

### C13H16O3 (±3 kJ/mol)

| isomer | relative enthalpy (kJ/mol) |
| --- | --- |
| COCCC(=O)/C=C(\O)c1ccc(C)cc1 | 0 |
| COCCOC(=O)/C=C/c1ccc(C)cc1 | 25 |
| COc1ccc(CC(=O)[C@@H](O)C2CC2)cc1 | 95 |